## Computed conformers of Nc1ccc(/C=C\C=C/[N+](=O)[O-])cc1 (gas phase, atoms numbered as in the SMILES, hydrogens last, machine-learned potential, ±0.004 eV)

{"conformer": "1", "shape": "H15-N1-C2-C3 -157°; C4-C5-C6-C7 -37°; C6-C7-C8-C9 170°; C8-C9-N10-O11 -4°", "energy_above_the_lowest_ev": 0.000}
{"conformer": "2", "shape": "H15-N1-C2-C3 -160°; C4-C5-C6-C7 146°; C6-C7-C8-C9 171°; C8-C9-N10-O11 175°", "energy_above_the_lowest_ev": 0.003}